## Conformers, calculated (gas phase, atoms numbered as in the SMILES, hydrogens last, machine-learned potential, ±0.1 kcal/mol)

### CN[C@@H]1C[C@H](NC)[C@H](OC(F)(F)F)[C@]2(N)[C@@H](Br)N(B(O)O)[C@H]12

conformer: shape, energy above the lowest (kcal/mol)
- 1: C1-N2-C3-C4 -79°; C4-C5-N6-C7 160°; C5-C8-O9-C10 124°; C8-O9-C10-F11 -60°; C8-C14-N15-H36 179°; hydrogen bond N2-H···O20 2.13 Å, 0.00
- 2: C1-N2-C3-C4 -61°; C4-C5-N6-C7 67°; C5-C8-O9-C10 128°; C8-O9-C10-F11 52°; C8-C14-N15-H36 -61°; hydrogen bond N2-H···O21 2.05 Å, 0.34
- 3: C1-N2-C3-C4 -158°; C4-C5-N6-C7 81°; C5-C8-O9-C10 126°; C8-O9-C10-F11 57°; C8-C14-N15-H36 -62°, 3.25
- 4: C1-N2-C3-C4 37°; C4-C5-N6-C7 168°; C5-C8-O9-C10 125°; C8-O9-C10-F11 -66°; C8-C14-N15-H36 -63°, 5.45
- 5: C1-N2-C3-C4 -88°; C4-C5-N6-C7 138°; C5-C8-O9-C10 102°; C8-O9-C10-F11 62°; C8-C14-N15-H36 -167°; hydrogen bond N6-H···N2 2.15 Å, 8.14

### CN[C@H]1C[C@H](NN)C[C@@H](F)[C@H]1Nc1cncnc1

- 1: C1-N2-C3-C4 66°; C4-C5-N6-N7 71°; C5-N6-N7-H28 -154°; C9-C11-N12-C13 -61°; C11-N12-C13-C14 160°; N2 on C3 axial; N6 on C5 equatorial; F10 on C9 axial; N12 on C11 equatorial, 0.00
- 2: C1-N2-C3-C4 -179°; C4-C5-N6-N7 167°; C5-N6-N7-H28 88°; C9-C11-N12-C13 -107°; C11-N12-C13-C14 -149°; N2 on C3 equatorial; N6 on C5 axial; F10 on C9 equatorial; N12 on C11 axial, 2.64
- 3: C1-N2-C3-C4 165°; C4-C5-N6-N7 170°; C5-N6-N7-H28 -86°; C9-C11-N12-C13 -93°; C11-N12-C13-C14 -44°; N2 on C3 equatorial; N6 on C5 axial; F10 on C9 equatorial; N12 on C11 axial, 2.80
- 4: C1-N2-C3-C4 71°; C4-C5-N6-N7 169°; C5-N6-N7-H28 -83°; C9-C11-N12-C13 -169°; C11-N12-C13-C14 42°, 4.86
- 5: C1-N2-C3-C4 -178°; C4-C5-N6-N7 62°; C5-N6-N7-H28 84°; C9-C11-N12-C13 -106°; C11-N12-C13-C14 30°; N2 on C3 equatorial; N6 on C5 axial; F10 on C9 equatorial; N12 on C11 axial, 5.46

### CN[C@H]1C[C@@H](NN)C[C@H](F)[C@H]1Nc1cncnc1

- 1: C1-N2-C3-C4 66°; C4-C5-N6-N7 -167°; C5-N6-N7-H28 -88°; C9-C11-N12-C13 -88°; C11-N12-C13-C14 -163°; N2 on C3 equatorial; N6 on C5 equatorial; F10 on C9 axial; N12 on C11 axial, 0.00
- 2: C1-N2-C3-C4 66°; C4-C5-N6-N7 -169°; C5-N6-N7-H28 87°; C9-C11-N12-C13 -89°; C11-N12-C13-C14 -162°; N2 on C3 equatorial; N6 on C5 equatorial; F10 on C9 axial; N12 on C11 axial, 0.48
- 3: C1-N2-C3-C4 66°; C4-C5-N6-N7 -170°; C5-N6-N7-H28 87°; C9-C11-N12-C13 -86°; C11-N12-C13-C14 -166°; N2 on C3 equatorial; N6 on C5 equatorial; F10 on C9 axial; N12 on C11 axial, 0.48
- 4: C1-N2-C3-C4 66°; C4-C5-N6-N7 -63°; C5-N6-N7-H28 -86°; C9-C11-N12-C13 -88°; C11-N12-C13-C14 -163°; N2 on C3 equatorial; N6 on C5 equatorial; F10 on C9 axial; N12 on C11 axial, 0.87
- 5: C1-N2-C3-C4 174°; C4-C5-N6-N7 -170°; C5-N6-N7-H28 86°; C9-C11-N12-C13 -69°; C11-N12-C13-C14 -22°; N2 on C3 equatorial; N6 on C5 equatorial; F10 on C9 axial; N12 on C11 axial, 1.74

### CN[C@H]1C[C@@H](NS(=O)(=O)c2cnncn2)C[C@H](O)O1

- 1: C1-N2-C3-C4 -63°; C4-C5-N6-S7 -150°; C5-N6-S7-O8 172°; N6-S7-C10-C11 133°; C16-C17-O18-H34 177°; N2 on C3 equatorial; N6 on C5 equatorial; O18 on C17 axial, 0.00
- 2: C1-N2-C3-C4 70°; C4-C5-N6-S7 -95°; C5-N6-S7-O8 15°; N6-S7-C10-C11 -129°; C16-C17-O18-H34 -179°; N2 on C3 axial; N6 on C5 axial; O18 on C17 equatorial; hydrogen bond N6-H···N2 2.03 Å, 0.12
- 3: C1-N2-C3-C4 -63°; C4-C5-N6-S7 -111°; C5-N6-S7-O8 166°; N6-S7-C10-C11 -134°; C16-C17-O18-H34 178°; N2 on C3 equatorial; N6 on C5 equatorial; O18 on C17 axial, 0.49
- 4: C1-N2-C3-C4 168°; C4-C5-N6-S7 -152°; C5-N6-S7-O8 171°; N6-S7-C10-C11 135°; C16-C17-O18-H34 177°; N2 on C3 equatorial; N6 on C5 equatorial; O18 on C17 axial, 1.82
- 5: C1-N2-C3-C4 79°; C4-C5-N6-S7 -145°; C5-N6-S7-O8 38°; N6-S7-C10-C11 133°; C16-C17-O18-H34 175°; N2 on C3 equatorial; N6 on C5 equatorial; O18 on C17 axial, 2.37

### CN[C@H]1C[C@@H](NS(=O)(=O)c2cnncn2)C[C@@H](O)O1

- 1: C1-N2-C3-C4 178°; C4-C5-N6-S7 -116°; C5-N6-S7-O8 178°; N6-S7-C10-C11 139°; C16-C17-O18-H34 175°; N2 on C3 equatorial; N6 on C5 equatorial; O18 on C17 equatorial, 0.00
- 2: C1-N2-C3-C4 -64°; C4-C5-N6-S7 -81°; C5-N6-S7-O8 -170°; N6-S7-C10-C11 -136°; C16-C17-O18-H34 176°; N2 on C3 equatorial; N6 on C5 equatorial; O18 on C17 equatorial, 0.84
- 3: C1-N2-C3-C4 177°; C4-C5-N6-S7 -157°; C5-N6-S7-O8 141°; N6-S7-C10-C11 -115°; C16-C17-O18-H34 177°; N2 on C3 equatorial; N6 on C5 equatorial; O18 on C17 equatorial, 1.41
- 4: C1-N2-C3-C4 -66°; C4-C5-N6-S7 -142°; C5-N6-S7-O8 -47°; N6-S7-C10-C11 -146°; C16-C17-O18-H34 60°; N2 on C3 equatorial; N6 on C5 equatorial; O18 on C17 equatorial, 1.76
- 5: C1-N2-C3-C4 -62°; C4-C5-N6-S7 -95°; C5-N6-S7-O8 46°; N6-S7-C10-C11 149°; C16-C17-O18-H34 70°; N2 on C3 equatorial; N6 on C5 equatorial; O18 on C17 equatorial, 1.83

### CN[C@H]1C[C@H](O)[C@]1(CC(F)F)NC[C@H](c1nn[nH]n1)[C@H](O)C(F)F

- 1: C1-N2-C3-C4 81°; C4-C5-O6-H33 174°; C5-C7-C8-C9 -64°; C7-C8-C9-F10 -64°; C5-C7-N12-C13 -177°; hydrogen bond N12-H···N16 2.27 Å; hydrogen bond O21-H···N12 1.81 Å, 0.00
- 2: C1-N2-C3-C4 166°; C4-C5-O6-H33 -48°; C5-C7-C8-C9 -64°; C7-C8-C9-F10 -62°; C5-C7-N12-C13 -169°; hydrogen bond O21-H···N16 2.07 Å, 1.51
- 3: C1-N2-C3-C4 68°; C4-C5-O6-H33 -161°; C5-C7-C8-C9 159°; C7-C8-C9-F10 157°; C5-C7-N12-C13 77°; hydrogen bond O6-H···N16 2.13 Å; hydrogen bond O21-H···N19 2.22 Å, 3.86
- 4: C1-N2-C3-C4 77°; C4-C5-O6-H33 -104°; C5-C7-C8-C9 -73°; C7-C8-C9-F10 -71°; C5-C7-N12-C13 -157°; hydrogen bond O6-H···N12 2.00 Å, 4.20
- 5: C1-N2-C3-C4 70°; C4-C5-O6-H33 -92°; C5-C7-C8-C9 -169°; C7-C8-C9-F10 -47°; C5-C7-N12-C13 73°; hydrogen bond O6-H···N12 2.04 Å, 4.34